Computed electron affinities of radicals (isolated molecules, 298.15 K, ±0.5 kcal/mol):

radical,anion,electron affinity (kcal/mol)
[NH]C(C(=O)OCF)c1ccccc1,[NH-]C(C(=O)OCF)c1ccccc1,39.4
C#CC1CC1C=C[O],C#CC1CC1C=C[O-],42.5
[O]N=CC1CCOCS1,[O-]N=CC1CCOCS1,44.2
Cc1cccnc1[CH]C(=O)O,Cc1cccnc1[CH-]C(=O)O,56.3
NCCSCC[O],NCCSCC[O-],58.3
C=CC1=NC(Br)=C[N]1,C=Cc1nc(Br)c[n-]1,65.1
[C]#CC1CC1C=CO,[C-]#CC1CC1C=CO,76.7
Cc1cccnc1CC([O])=O,Cc1cccnc1CC(=O)[O-],83.1
CC(C)(C)c1cc([N]S(=O)(=O)c2cccnn2)ccn1,CC(C)(C)c1cc([N-]S(=O)(=O)c2cccnn2)ccn1,87.5